Computed bond dissociation enthalpies (isolated molecules, 298.15 K, some bonds left out, machine-learned potential, ±2 kJ/mol)

NC1COC(Br)C1

| bond | radicals formed | bond dissociation enthalpy (kJ/mol) |
| --- | --- | --- |
| C-Br | NC1C[CH]OC1 + bromine atom ([Br]) | 290 |
| C-N | amino radical ([NH2]) + BrC1C[CH]CO1 | 357 |
| C-H | N[C]1COC(Br)C1 + hydrogen atom ([H]) | 388 |
| C-H | NC1[CH]OC(Br)C1 + hydrogen atom ([H]) | 402 |
| C-H | NC1CO[C](Br)C1 + hydrogen atom ([H]) | 405 |
| N-H | [NH]C1COC(Br)C1 + hydrogen atom ([H]) | 425 |

CC(=O)OC1C=CC=C1

| bond | radicals formed | bond dissociation enthalpy (kJ/mol) |
| --- | --- | --- |
| C-O | CC([O])=O + [CH]1C=CC=C1 | 281 |
| C-H | CC(=O)O[C]1C=CC=C1 + hydrogen atom ([H]) | 323 |
| C-C | methyl radical ([CH3]) + O=[C]OC1C=CC=C1 | 394 |
| C-H | [CH2]C(=O)OC1C=CC=C1 + hydrogen atom ([H]) | 412 |
| C-O | acetyl radical (C[C]=O) + [O]C1C=CC=C1 | 418 |
| C-H | CC(=O)OC1C=[C]C=C1 + hydrogen atom ([H]) | 483 |
| C-H | CC(=O)OC1[C]=CC=C1 + hydrogen atom ([H]) | 490 |

COC(=O)CNC(=O)Cc1ccccc1

| bond | radicals formed | bond dissociation enthalpy (kJ/mol) |
| --- | --- | --- |
| C-C | COC(=O)CN[C]=O + benzyl radical ([CH2]c1ccccc1) | 322 |
| C-H | COC(=O)[CH]NC(=O)Cc1ccccc1 + hydrogen atom ([H]) | 352 |
| C-H | COC(=O)CNC(=O)[CH]c1ccccc1 + hydrogen atom ([H]) | 359 |
| C-C | CO[C]=O + [CH2]NC(=O)Cc1ccccc1 | 364 |
| C-O | methyl radical ([CH3]) + [O]C(=O)CNC(=O)Cc1ccccc1 | 373 |
| C-N | [CH2]C(=O)OC + [NH]C(=O)Cc1ccccc1 | 390 |
| C-N | COC(=O)C[NH] + O=[C]Cc1ccccc1 | 411 |
| C-H | [CH2]OC(=O)CNC(=O)Cc1ccccc1 + hydrogen atom ([H]) | 419 |
| C-C | [CH2]C(=O)NCC(=O)OC + phenyl radical ([c]1ccccc1) | 422 |
| C-O | methoxy radical (C[O]) + O=[C]CNC(=O)Cc1ccccc1 | 423 |
| N-H | COC(=O)C[N]C(=O)Cc1ccccc1 + hydrogen atom ([H]) | 459 |
| C-H | COC(=O)CNC(=O)Cc1c[c]ccc1 + hydrogen atom ([H]) | 472 |
| C-H | COC(=O)CNC(=O)Cc1[c]cccc1 + hydrogen atom ([H]) | 472 |
| C-H | COC(=O)CNC(=O)Cc1cc[c]cc1 + hydrogen atom ([H]) | 473 |

FN1C=CC=CC1

| bond | radicals formed | bond dissociation enthalpy (kJ/mol) |
| --- | --- | --- |
| F-N | fluorine atom ([F]) + C1=CC[N]C=C1 | 193 |
| C-H | FN1[C]=CC=CC1 + hydrogen atom ([H]) | 447 |
| C-H | FN1C=C[C]=CC1 + hydrogen atom ([H]) | 470 |
| C-H | FN1C=CC=[C]C1 + hydrogen atom ([H]) | 472 |
| C-H | FN1C=[C]C=CC1 + hydrogen atom ([H]) | 480 |

CSc1oc(C(F)(F)F)cc1[N+](=O)[O-]

| bond | radicals formed | bond dissociation enthalpy (kJ/mol) |
| --- | --- | --- |
| C-S | methyl radical ([CH3]) + O=[N+]([O-])c1cc(C(F)(F)F)oc1[S] | 289 |
| C-N | CSc1[c]cc(C(F)(F)F)o1 + O=[N+][O-] | 325 |
| C-H | [CH2]Sc1oc(C(F)(F)F)cc1[N+](=O)[O-] + hydrogen atom ([H]) | 402 |
| C-S | C[S] + O=[N+]([O-])c1[c]oc(C(F)(F)F)c1 | 413 |
| C-C | CSc1o[c]cc1[N+](=O)[O-] + F[C](F)F | 483 |
| C-F | CSc1oc([C](F)F)cc1[N+](=O)[O-] + fluorine atom ([F]) | 494 |
| C-H | CSc1oc(C(F)(F)F)[c]c1[N+](=O)[O-] + hydrogen atom ([H]) | 517 |

CC(=O)CC(N)(O)CCCl

| bond | radicals formed | bond dissociation enthalpy (kJ/mol) |
| --- | --- | --- |
| C-C | [CH2]C(C)=O + N[C](O)CCCl | 344 |
| C-Cl | [CH2]CC(N)(O)CC(C)=O + chlorine atom ([Cl]) | 351 |
| C-C | CC(=O)C[C](N)O + [CH2]CCl | 357 |
| C-C | methyl radical ([CH3]) + NC(O)(C[C]=O)CCCl | 362 |
| C-C | acetyl radical (C[C]=O) + [CH2]C(N)(O)CCCl | 364 |
| C-N | CC(=O)C[C](O)CCCl + amino radical ([NH2]) | 366 |
| C-C | [CH2]C(N)(O)CC(C)=O + [CH2]Cl | 375 |
| C-H | CC(=O)[CH]C(N)(O)CCCl + hydrogen atom ([H]) | 392 |
| C-O | CC(=O)C[C](N)CCCl + hydroxyl radical ([OH]) | 399 |
| C-H | [CH2]C(=O)CC(N)(O)CCCl + hydrogen atom ([H]) | 401 |
| C-H | CC(=O)CC(N)(O)C[CH]Cl + hydrogen atom ([H]) | 404 |
| C-H | CC(=O)CC(N)(O)[CH]CCl + hydrogen atom ([H]) | 411 |
| N-H | CC(=O)CC([NH])(O)CCCl + hydrogen atom ([H]) | 428 |
| O-H | CC(=O)CC(N)([O])CCCl + hydrogen atom ([H]) | 457 |